# Binding of pairs of molecules (computed, isolated molecules, best geometry found, against the relaxed molecules far apart, ±0.4 kJ/mol)

pair	interaction energy (kJ/mol)	closest contact
C/C([SiH3])=N/O with acetic acid, CC(=O)O	-37	N···H 1.84 Å
NC1=CCCC1 with acetic acid, CC(=O)O	-45	N···H 1.81 Å